Reaction energies, computed (gas phase, 298.15 K, ±0.019 to 0.04 eV):

reaction: heat of reaction (eV); ΔG (eV); log10 K
CN(CC=O)C(=O)CBr + O → CN(CC(O)O)C(=O)CBr: -0.441; 0.094; -1.6
CN(CC=O)C(=O)CBr + O → CNCC=O + O=C(O)CBr: 0.347; 0.272; -4.6
O=C(Cc1cccs1)NCCF + C → CCF + CNC(=O)Cc1cccs1: 0.197; 0.072; -1.2
O=C(Cc1cccs1)NCCF + ClCl → O=C(Cc1cccs1)NC(Cl)CF + Cl: -1.266; -1.228; 20.8
C#CCC(N)(C#N)C(C)=O + O → C#CCC(N)(C(C)=O)C(N)=O: -1.030; -0.499; 8.4
C#CCC(N)(C#N)C(C)=O + ClCl → C#CCC(N)(C#N)C(=O)CCl + Cl: -0.962; -0.918; 15.5
N=C(C[N+](=O)[O-])OCCF + C → CCOC(=N)C[N+](=O)[O-] + CF: 0.170; 0.105; -1.8
N=C(C[N+](=O)[O-])OCCF + [H][H] → NC(C[N+](=O)[O-])OCCF: -0.724; -0.350; 5.9
NC1CNc2c(ccc3nocc23)C1O + O[N+](=O)[O-] → NC1CNc2c(cc([N+](=O)[O-])c3nocc23)C1O + O: -1.146; -1.088; 18.4
NC1CNc2c(ccc3nocc23)C1O → NC1=Cc2ccc3nocc3c2NC1 + O: 0.214; -0.308; 5.2
CC(C)(C)CNCc1ccccc1 + ClCl → CC(C)(C)CNC(Cl)c1ccccc1 + Cl: -1.480; -1.444; 24.4
CC(C)(C)CNCc1ccccc1 + O[N+](=O)[O-] → CC(C)(C)CNCc1ccc([N+](=O)[O-])cc1 + O: -1.358; -1.289; 21.8
O=CC1=CC1 + Br → O=CC1(Br)CC1: -1.829; -1.334; 22.5
O=CC1=CC1 + O → O=CC1CC1O: -1.625; -1.078; 18.2
COC1CCO1 + ClCl → COC1(Cl)CCO1 + Cl: -1.515; -1.484; 25.1
COC1CCO1 + ClCl → ClCOC1CCO1 + Cl: -1.369; -1.345; 22.7